Electron affinities of radicals (calculated, isolated molecules, 298.15 K, machine-learned potential, ±0.6 kcal/mol)

radical: anion, electron affinity (kcal/mol)
- CSCC([NH])CC(C)(C)C: CSCC([NH-])CC(C)(C)C, 29.2
- CCCOC(=O)[C](O)c1ccccc1: CCCOC(=O)[C-](O)c1ccccc1, 37.3
- CC(=O)O[C](C#N)NC(=O)c1ccccc1: CC(=O)O[C-](C#N)NC(=O)c1ccccc1, 45.7
- [CH2]C(=O)OCC=CC(=O)OO: [CH2-]C(=O)OCC=CC(=O)OO, 50.4
- [CH2]S(=O)C=CC(=O)CC(=O)OC: [CH2-]S(=O)C=CC(=O)CC(=O)OC, 55.2
- CC(=O)OCC=CC(=O)O[O]: CC(=O)OCC=CC(=O)O[O-], 56.0
- CCCOC(=O)C([O])c1ccccc1: CCCOC(=O)C([O-])c1ccccc1, 61.8
- [CH2]C(=O)OC(C#N)NC(=O)c1ccccc1: [CH2-]C(=O)OC(C#N)NC(=O)c1ccccc1, 62.7
- [CH2]S(=O)(=O)c1c(Cc2nnn[nH]2)c(O)cc2cc[nH]c12: [CH2-]S(=O)(=O)c1c(Cc2nnn[nH]2)c(O)cc2cc[nH]c12, 74.2
- CS(=O)(=O)c1c(Cc2nnn[nH]2)c([O])cc2cc[nH]c12: CS(=O)(=O)c1c(Cc2nnn[nH]2)c([O-])cc2cc[nH]c12, 76.7
- CS(=O)(=O)c1c(Cc2nnn[nH]2)c(O)cc2c1[N]C=C2: CS(=O)(=O)c1c(Cc2nnn[nH]2)c(O)cc2cc[n-]c12, 78.3
- COC(=O)[CH]C(=O)C=CS(C)=O: COC(=O)[CH-]C(=O)C=CS(C)=O, 78.4
- CC(=O)OC(C#N)[N]C(=O)c1ccccc1: CC(=O)OC(C#N)[N-]C(=O)c1ccccc1, 91.4
- CS(=O)(=O)c1c(CC2=NN=N[N]2)c(O)cc2cc[nH]c12: CS(=O)(=O)c1c(Cc2nnn[n-]2)c(O)cc2cc[nH]c12, 111.3